Conformers, calculated (gas phase, atoms numbered as in the SMILES, hydrogens last, from a machine-learned potential, ±0.4 kJ/mol):

**O=C(O)N(CCl)c1ccco1**

conformer	shape	relative energy (kJ/mol)
1	O1-C2-O3-H12 0°; O1-C2-N4-C5 -6°; C2-N4-C5-Cl6 -91°; C2-N4-C7-C8 96°	0.0
2	O1-C2-O3-H12 -1°; O1-C2-N4-C5 171°; C2-N4-C5-Cl6 -86°; C2-N4-C7-C8 8°	3.5
3	O1-C2-O3-H12 0°; O1-C2-N4-C5 173°; C2-N4-C5-Cl6 -86°; C2-N4-C7-C8 96°	5.3
4	O1-C2-O3-H12 153°; O1-C2-N4-C5 166°; C2-N4-C5-Cl6 78°; C2-N4-C7-C8 15°	27.5

**O=C(O)N(CF)B(O)O**

conformer	shape	relative energy (kJ/mol)
1	O1-C2-O3-H10 0°; O1-C2-N4-C5 177°; C2-N4-C5-F6 -81°; C2-N4-B7-O8 -2°; N4-B7-O8-H13 1°; hydrogen bond O8-H···O1 1.84 Å	0.0
2	O1-C2-O3-H10 1°; O1-C2-N4-C5 -4°; C2-N4-C5-F6 -86°; C2-N4-B7-O8 179°; N4-B7-O8-H13 -180°	11.9
3	O1-C2-O3-H10 160°; O1-C2-N4-C5 166°; C2-N4-C5-F6 68°; C2-N4-B7-O8 -177°; N4-B7-O8-H13 -180°; hydrogen bond O9-H···O1 1.84 Å	17.5
4	O1-C2-O3-H10 -179°; O1-C2-N4-C5 4°; C2-N4-C5-F6 89°; C2-N4-B7-O8 1°; N4-B7-O8-H13 179°; hydrogen bond O3-H···O8 1.75 Å	40.3

**O=C(O)N(CF)[C@H]1CO1**

conformer	shape	relative energy (kJ/mol)
1	O1-C2-O3-H10 0°; O1-C2-N4-C5 177°; C2-N4-C5-F6 -88°; C2-N4-C7-C8 147°	0.0
2	O1-C2-O3-H10 0°; O1-C2-N4-C5 -1°; C2-N4-C5-F6 -94°; C2-N4-C7-C8 153°	1.5
3	O1-C2-O3-H10 1°; O1-C2-N4-C5 -168°; C2-N4-C5-F6 83°; C2-N4-C7-C8 69°	3.6

**O=C(O)N(CF)c1ccco1**

conformer	shape	relative energy (kJ/mol)
1	O1-C2-O3-H12 0°; O1-C2-N4-C5 -7°; C2-N4-C5-F6 -92°; C2-N4-C7-C8 103°	0.0
2	O1-C2-O3-H12 0°; O1-C2-N4-C5 175°; C2-N4-C5-F6 -87°; C2-N4-C7-C8 -5°	5.4
3	O1-C2-O3-H12 0°; O1-C2-N4-C5 -5°; C2-N4-C5-F6 -94°; C2-N4-C7-C8 -3°	9.3
4	O1-C2-O3-H12 176°; O1-C2-N4-C5 -6°; C2-N4-C5-F6 -94°; C2-N4-C7-C8 76°	14.6
5	O1-C2-O3-H12 177°; O1-C2-N4-C5 6°; C2-N4-C5-F6 88°; C2-N4-C7-C8 85°	17.1

**O=C(O)N(CF)c1ccncc1**

conformer	shape	relative energy (kJ/mol)
1	O1-C2-O3-H13 1°; O1-C2-N4-C5 -174°; C2-N4-C5-F6 85°; C2-N4-C7-C8 42°	0.0
2	O1-C2-O3-H13 1°; O1-C2-N4-C5 -8°; C2-N4-C5-F6 -87°; C2-N4-C7-C8 133°	0.9
3	O1-C2-O3-H13 0°; O1-C2-N4-C5 6°; C2-N4-C5-F6 91°; C2-N4-C7-C8 125°	6.2
4	O1-C2-O3-H13 173°; O1-C2-N4-C5 -15°; C2-N4-C5-F6 -88°; C2-N4-C7-C8 132°	20.2

**O=C(O)N(CO)C(=O)O**

conformer	shape	relative energy (kJ/mol)
1	O1-C2-O3-H10 177°; O1-C2-N4-C5 0°; C2-N4-C5-O6 -69°; N4-C5-O6-H13 71°; C2-N4-C7-O8 -6°; hydrogen bond O3-H···O8 1.66 Å; hydrogen bond O6-H···O1 2.25 Å	0.0
2	O1-C2-O3-H10 -180°; O1-C2-N4-C5 -4°; C2-N4-C5-O6 -103°; N4-C5-O6-H13 -77°; C2-N4-C7-O8 -4°; hydrogen bond O3-H···O8 1.67 Å	9.9
3	O1-C2-O3-H10 -179°; O1-C2-N4-C5 7°; C2-N4-C5-O6 -117°; N4-C5-O6-H13 73°; C2-N4-C7-O8 -14°; hydrogen bond O3-H···O8 1.65 Å; hydrogen bond O9-H···O6 1.83 Å	14.2
4	O1-C2-O3-H10 0°; O1-C2-N4-C5 -4°; C2-N4-C5-O6 -107°; N4-C5-O6-H13 -72°; C2-N4-C7-O8 173°; hydrogen bond O6-H···O8 2.20 Å	21.9